Computed proton affinities of COC1CC1=O (isolated molecules, 298.15 K, from a machine-learned potential, ±1.8 kJ/mol):

| ion formed | atom | proton affinity (kJ/mol) |
| --- | --- | --- |
| C[OH+]C1CC1=O | O | 762 |